**Bond strengths, computed (gas phase, 298.15 K, ±0.5 kcal/mol)**

CN(CCCl)C(=O)C[Si](C)(C)C:

bond: radicals formed, bond dissociation enthalpy (kcal/mol)
C-N: [CH3] + C[Si](C)(C)CC(=O)[N]CCCl, 89.6
C-N: C[N]C(=O)C[Si](C)(C)C + [CH2]CCl, 89.3
C-C: [CH2]N(C)C(=O)C[Si](C)(C)C + [CH2]Cl, 82.1
C-Cl: [CH2]CN(C)C(=O)C[Si](C)(C)C + [Cl], 86.8
C-N: C[N]CCCl + C[Si](C)(C)C[C]=O, 90.5
C-C: CN([C]=O)CCCl + [CH2][Si](C)(C)C, 87.4
C-Si: [CH2]C(=O)N(C)CCCl + C[Si](C)C, 90.7
C-Si: CN(CCCl)C(=O)C[Si](C)C + [CH3], 92.8
C-H: [CH2]N(CCCl)C(=O)C[Si](C)(C)C + [H], 92.6
C-H: CN([CH]CCl)C(=O)C[Si](C)(C)C + [H], 92.2
C-H: CN(C[CH]Cl)C(=O)C[Si](C)(C)C + [H], 99.0
C-H: CN(CCCl)C(=O)[CH][Si](C)(C)C + [H], 96.5
C-H: [CH2][Si](C)(C)CC(=O)N(C)CCCl + [H], 101.3

C=C(C)C(=N)CCN:

C-C: C=[C]C(=N)CCN + [CH3], 96.6
C-C: C=[C]C + N=[C]CCN, 97.6
C-C: C=C(C)[C]=N + [CH2]CN, 88.4
C-C: [CH2]C(=N)C(=C)C + [CH2]N, 74.6
C-N: [CH2]CC(=N)C(=C)C + [NH2], 85.9
C-H: [CH]=C(C)C(=N)CCN + [H], 110.8
C-H: [CH2]C(=C)C(=N)CCN + [H], 89.3
N-H: C=C(C)C(=[N])CCN + [H], 91.4
C-H: C=C(C)C(=N)[CH]CN + [H], 92.0
C-H: C=C(C)C(=N)C[CH]N + [H], 91.4
N-H: C=C(C)C(=N)CC[NH] + [H], 100.6